## Computed isomers (isolated molecules, 298.15 K, ±0.2 kcal/mol)

### C6H9NO2

{"isomer": "N#CC/C(O)=C/CCO", "enthalpy_above_the_lowest_of_these_kcal_per_mol": 0.0}
{"isomer": "N#CC/C(O)=C\\CCO", "enthalpy_above_the_lowest_of_these_kcal_per_mol": 5.1}

### C9H11NO

{"isomer": "C=C/C=C(\\CN)C(=O)C#CC", "enthalpy_above_the_lowest_of_these_kcal_per_mol": 0.0}
{"isomer": "C=C/C=C(/CN)C(=O)C#CC", "enthalpy_above_the_lowest_of_these_kcal_per_mol": 3.6}